## Geometry (computed, isolated molecules, Å, at the energy minimum)

50
C16H26N4O2P2
C 0.047 -1.727 4.040
H -1.552 4.166 -1.066
C -0.868 1.901 -2.429
N 4.932 0.118 0.237
H -2.589 0.757 -0.540
C -1.422 -0.847 0.328
C 1.702 4.548 -0.199
C -0.490 3.960 -1.008
C 0.025 2.845 -1.665
C -0.881 0.500 -1.812
C 1.396 2.593 -1.576
H 0.491 -2.117 -1.373
C 2.228 3.435 -0.850
H -1.884 2.302 -2.459
O -0.559 -2.495 3.019
C -1.536 0.485 -0.435
H -4.265 -0.956 -0.460
C 0.264 -2.620 1.881
H 2.348 5.204 0.367
H -3.622 -2.472 1.442
C -2.989 -3.157 0.875
C 3.210 -0.717 -0.440
H -0.079 5.669 0.223
H -4.383 -2.346 -1.552
H 1.820 1.728 -2.070
H 5.754 0.692 0.316
H 0.981 -2.189 4.369
H -1.393 -0.193 -2.484
H 3.285 3.217 -0.794
H -0.522 1.830 -3.462
N 4.087 0.218 -0.782
N 4.627 -0.782 1.140
H -0.654 -1.696 4.870
C 1.193 -1.872 -0.583
H 0.152 0.157 -1.741
H -1.075 1.264 0.178
H -2.253 -3.580 1.553
H 1.694 -2.783 -0.254
C -3.734 -1.537 -1.216
P 0.348 -1.060 0.867
H -0.131 -3.449 1.292
N 3.512 -1.339 0.722
P -2.197 -2.299 -0.547
C 0.340 4.809 -0.281
H 1.297 -2.863 2.158
H -3.520 -0.902 -2.074
H 0.259 -0.709 3.704
H -1.949 -0.727 1.283
O 2.162 -0.998 -1.199
H -3.605 -3.967 0.484

Structure: COC[P@@](COc1nn[nH]n1)[C@@H](CCCc1ccccc1)P(C)C